**Calculated proton affinities (gas phase, 298.15 K, machine-learned potential, ±0.6 kcal/mol)**

CCOc1cc[nH]n1:

ion formed	atom	proton affinity (kcal/mol)
CCOc1cc[nH][nH+]1	N	219.4
CC[OH+]c1cc[nH]n1	O	189.9

CCOc1ccc(C=O)cc1C(C)=O:

ion formed	atom	proton affinity (kcal/mol)
CCOc1ccc(C=O)cc1C(C)=[OH+]	O	214.8
CCOc1ccc(C=[OH+])cc1C(C)=O	O	208.6

CCOc1ccc(CCc2c(CO)cccc2NO)nn1:

ion formed	atom	proton affinity (kcal/mol)
CCOc1ccc(CCc2c(CO)cccc2NO)[nH+]n1	N	238.6
CCOc1ccc(CCc2c(CO)cccc2[NH2+]O)nn1	N	231.6
CCOc1ccc(CCc2c(CO)cccc2NO)n[nH+]1	N	231.4
CC[OH+]c1ccc(CCc2c(CO)cccc2NO)nn1	O	190.1

CCOc1ccc(F)c(NOC(C)C)c1:

ion formed	atom	proton affinity (kcal/mol)
CCOc1ccc(F)c([NH2+]OC(C)C)c1	N	215.2
CCOc1ccc(F)c(N[OH+]C(C)C)c1	O	198.2
CC[OH+]c1ccc(F)c(NOC(C)C)c1	O	193.8

CCOc1ccc(N(C)CO)cc1C:

ion formed	atom	proton affinity (kcal/mol)
CCOc1ccc([NH+](C)CO)cc1C	N	228.9
CC[OH+]c1ccc(N(C)CO)cc1C	O	200.0

CCOc1ccc(NC(=O)OCc2cccnn2)nc1:

ion formed	atom	proton affinity (kcal/mol)
CCOc1ccc(NC(=O)OCc2cccn[nH+]2)nc1	N	237.3
CCOc1ccc(NC(=O)OCc2cccnn2)[nH+]c1	N	236.1
CCOc1ccc(NC(=O)OCc2ccc[nH+]n2)nc1	N	224.6
CC[OH+]c1ccc(NC(=O)OCc2cccnn2)nc1	O	191.8

CCOc1ccc2nc(S(N)(=O)=O)cnc2c1C(C)C:

ion formed	atom	proton affinity (kcal/mol)
CCOc1ccc2nc(S(N)(=O)=O)c[nH+]c2c1C(C)C	N	221.3
CCOc1ccc2[nH+]c(S(N)(=O)=O)cnc2c1C(C)C	N	219.8
CCOc1ccc2nc(S(N)(=O)=[OH+])cnc2c1C(C)C	O	200.7
CC[OH+]c1ccc2nc(S(N)(=O)=O)cnc2c1C(C)C	O	188.6

CCOc1ccc2ncn(C(F)(F)F)c2n1:

ion formed	atom	proton affinity (kcal/mol)
CCOc1ccc2[nH+]cn(C(F)(F)F)c2n1	N	219.2
CCOc1ccc2ncn(C(F)(F)F)c2[nH+]1	N	215.0
CC[OH+]c1ccc2ncn(C(F)(F)F)c2n1	O	186.9